Bond strengths (calculated, gas phase, 298.15 K, from a machine-learned potential, ±0.02 eV)

O=[N+]([O-])CCc1cccc(F)c1:

bond: radicals formed | bond dissociation enthalpy (eV)
C-F: O=[N+]([O-])CCc1c[c]ccc1 + [F] | 5.484
C-H: O=[N+]([O-])CCc1cc[c]c(F)c1 + [H] | 5.011
C-H: O=[N+]([O-])CCc1[c]c(F)ccc1 + [H] | 4.990
C-H: O=[N+]([O-])CCc1[c]ccc(F)c1 + [H] | 4.926
C-H: O=[N+]([O-])CCc1c[c]cc(F)c1 + [H] | 4.911
C-C: [CH2]C[N+](=O)[O-] + Fc1c[c]ccc1 | 4.519
C-H: O=[N+]([O-])[CH]Cc1cccc(F)c1 + [H] | 4.216
C-H: O=[N+]([O-])C[CH]c1cccc(F)c1 + [H] | 3.879
C-C: [CH2][N+](=O)[O-] + [CH2]c1cccc(F)c1 | 3.405
C-N: O=[N+][O-] + [CH2]Cc1cccc(F)c1 | 2.696

O=[N+]([O-])CCc1cccc(O)c1:

C-H: O=[N+]([O-])CCc1cc[c]c(O)c1 + [H] | 4.938
C-H: O=[N+]([O-])CCc1[c]c(O)ccc1 + [H] | 4.934
C-H: O=[N+]([O-])CCc1[c]ccc(O)c1 + [H] | 4.926
C-H: O=[N+]([O-])CCc1c[c]cc(O)c1 + [H] | 4.892
C-O: O=[N+]([O-])CCc1c[c]ccc1 + [OH] | 4.853
C-C: [CH2]C[N+](=O)[O-] + Oc1c[c]ccc1 | 4.534
C-H: O=[N+]([O-])[CH]Cc1cccc(O)c1 + [H] | 4.202
C-H: O=[N+]([O-])C[CH]c1cccc(O)c1 + [H] | 3.868
O-H: [O]c1cccc(CC[N+](=O)[O-])c1 + [H] | 3.834
C-C: [CH2][N+](=O)[O-] + [CH2]c1cccc(O)c1 | 3.428
C-N: O=[N+][O-] + [CH2]Cc1cccc(O)c1 | 2.718